Calculated geometry and vibrations of CC(=O)Oc1ccc2ccc(C)cc2n1, C12H11NO2 (isolated molecules, Å, at the energy minimum)

Frequencies (harmonic, cm-1): 26, 57, 77, 88, 92, 117, 172, 233, 273, 303, 323, 361, 422, 450, 483, 494, 504, 580, 600, 630, 643, 680, 731, 779, 792, 794, 824, 850, 906, 925, 968, 975, 988, 992, 1029, 1041, 1066, 1072, 1139, 1164, 1201, 1224, 1242, 1257, 1283, 1329, 1387, 1410, 1412, 1420, 1466, 1479, 1481, 1487, 1493, 1508, 1549, 1622, 1652, 1678, 1820, 3040, 3068, 3105, 3133, 3144, 3171, 3186, 3186, 3188, 3193, 3228
Zero-point energy: 5.559 eV
Entropy at 298.15 K (vibrations below 60 cm^-1 counted as 60): 482.9 J/(mol K)
Rotational constants (GHz): 1.710, 0.307, 0.273

26
C12H11NO2
C 4.124 0.573 -3.023
C 2.786 0.910 -2.443
O 1.952 1.612 -2.940
O 2.631 0.292 -1.238
C 1.440 0.509 -0.560
C 1.123 1.819 -0.135
C -0.018 1.982 0.597
C -0.821 0.857 0.898
C -2.018 0.934 1.648
C -2.749 -0.196 1.903
C -2.329 -1.464 1.428
C -3.157 -2.679 1.730
C -1.167 -1.552 0.701
C -0.395 -0.403 0.419
N 0.748 -0.557 -0.315
H 4.212 -0.505 -3.128
H 4.230 1.057 -3.987
H 4.908 0.905 -2.346
H 1.764 2.644 -0.400
H -0.314 2.962 0.948
H -2.347 1.898 2.015
H -3.665 -0.127 2.475
H -2.716 -3.571 1.293
H -3.243 -2.832 2.806
H -4.167 -2.567 1.335
H -0.813 -2.501 0.321